Deprotonation enthalpies of NC(C(=O)NCc1cccs1)C(F)(F)F (computed, gas phase, 298.15 K, ±0.6 kcal/mol)

{"ion_formed": "NC(C(=O)[N-]Cc1cccs1)C(F)(F)F", "atom": "N", "deprotonation_enthalpy_kcal_per_mol": 342.4}
{"ion_formed": "N[C-](C(=O)NCc1cccs1)C(F)(F)F", "atom": "C", "deprotonation_enthalpy_kcal_per_mol": 354.3}
{"ion_formed": "[NH-]C(C(=O)NCc1cccs1)C(F)(F)F", "atom": "N", "deprotonation_enthalpy_kcal_per_mol": 364.9}